## Isomers, calculated (isolated molecules, 298.15 K)

### C13H13N7O3 (±1 kcal/mol)

isomer: relative enthalpy (kcal/mol)
CC(=O)Nc1cnnc(C(=O)Nc2cnccc2/C=N/O)c1N: 0.0
CC(C)(C)N(C(=O)c1ccccc1[N+](=O)[O-])c1nnn(C#N)n1: 86.4
CCCO/C=C(\NC(=O)c1cnnc2cc[nH]c12)c1nnon1: 61.8

### C16H32S2Si (±0.3 kcal/mol)

CSCS[C@@H]1CC[C@@H]2CCC[C@H]([Si](C)(C)C)[C@@H]2CC1: 0.1
CSCS[C@@H]1CC[C@H]2CCC[C@@H]([Si](C)(C)C)[C@@H]2CC1: 0.0
CSCS[C@@H]1CC[C@@H]2CCC[C@@H]([Si](C)(C)C)[C@H]2CC1: 0.2
CSCS[C@@H]1CC[C@@H]2CCC[C@H]([Si](C)(C)C)[C@H]2CC1: 0.0